Electron affinities of radicals, calculated (isolated molecules, 298.15 K, ±0.5 kcal/mol)

radical,anion,electron affinity (kcal/mol)
C1C[N]C2CC2SC1,C1C[N-]C2CC2SC1,26.0